**Computed geometry (gas phase, Å, at the energy minimum)**

CN(C)CC(=O)O/N=C/C1CCC1, C9H16N2O2:

29
CN(C)CC(=O)O/N=C/C1CCC1 C9H16N2O2
C -4.4652 -1.3840 0.1498
N -3.5497 -1.5765 1.2623
C -3.7771 -0.6211 2.3332
C -2.1702 -1.6751 0.8693
C -1.5418 -0.4184 0.2777
O -2.0977 0.6048 0.0143
O -0.2068 -0.6587 0.1001
N 0.4671 0.4237 -0.5301
C 1.7218 0.2106 -0.4745
C 2.6564 1.1898 -1.0743
C 3.7845 1.7574 -0.1751
C 4.7255 1.6962 -1.3967
C 3.7650 0.6605 -2.0189
H -4.3762 -0.3988 -0.3186
H -4.2804 -2.1489 -0.6041
H -5.4850 -1.5079 0.5123
H -3.6278 0.4188 2.0228
H -3.1029 -0.8405 3.1609
H -4.7993 -0.7327 2.6921
H -1.5651 -1.9676 1.7294
H -2.0587 -2.4675 0.1263
H 2.1185 -0.6781 0.0147
H 2.0912 1.9930 -1.5436
H 3.6059 2.7177 0.3017
H 4.0762 1.0294 0.5825
H 5.7569 1.3971 -1.2300
H 4.7100 2.6316 -1.9527
H 4.0520 -0.3548 -1.7431
H 3.5727 0.6999 -3.0880

Rotational constants (GHz): 3.130, 0.239, 0.237

CN(C)CC(=O)O/N=C\C1CCC1, C9H16N2O2:

29
CN(C)CC(=O)O/N=C\C1CCC1 C9H16N2O2
C -2.8800 0.3965 2.9765
N -1.5507 -0.1229 3.2450
C -0.7963 0.7254 4.1504
C -0.8244 -0.5167 2.0681
C -0.4679 0.6140 1.1107
O -0.7480 1.7679 1.2636
O 0.2311 0.2917 -0.0259
N 0.5254 -1.0917 -0.1318
C 1.1869 -1.2983 -1.2042
C 1.5837 -0.2850 -2.2158
C 0.4888 0.2541 -3.1770
C 1.5549 0.2611 -4.2934
C 2.3757 -0.7448 -3.4572
H -2.8730 1.3851 2.5057
H -3.4122 -0.2973 2.3264
H -3.4264 0.4624 3.9165
H -0.6252 1.7339 3.7592
H 0.1679 0.2617 4.3585
H -1.3412 0.8050 5.0904
H -1.3987 -1.2566 1.5102
H 0.1011 -1.0155 2.3557
H 1.4383 -2.3428 -1.3534
H 2.0718 0.5553 -1.7226
H -0.2721 -0.5044 -3.3592
H 0.0092 1.1879 -2.8997
H 1.2479 -0.0399 -5.2914
H 2.0565 1.2255 -4.3491
H 3.4574 -0.6392 -3.4377
H 2.1196 -1.7723 -3.7185

Rotational constants (GHz): 2.444, 0.301, 0.289

CN(C)CC(=O)O/N=C/[C@H]1CO1, C7H12N2O3:

24
CN(C)CC(=O)O/N=C/[C@H]1CO1 C7H12N2O3
C -1.7045 -3.1771 -0.4122
N -1.1122 -2.7609 0.8480
C -2.1154 -2.3752 1.8265
C -0.0528 -1.8024 0.6949
C -0.4417 -0.4495 0.1121
O -1.5351 -0.0762 -0.1818
O 0.7075 0.2922 -0.0265
N 0.4672 1.5762 -0.5603
C 1.5813 2.1735 -0.7120
C 1.5640 3.5426 -1.2489
C 2.6199 4.4865 -0.8740
O 2.6400 3.8424 -2.1446
H -2.2919 -2.3885 -0.8946
H -0.9155 -3.4937 -1.0940
H -2.3543 -4.0315 -0.2287
H -1.6234 -2.1141 2.7632
H -2.7659 -3.2283 2.0140
H -2.7313 -1.5294 1.5040
H 0.4115 -1.6125 1.6649
H 0.7267 -2.2172 0.0530
H 2.5340 1.7089 -0.4723
H 0.5939 3.9189 -1.5445
H 2.4020 5.5456 -0.8977
H 3.3960 4.1699 -0.1885

Rotational constants (GHz): 3.715, 0.293, 0.292